Distorted molecules, calculated positions (Å), displacements from the relaxed shape (Å), forces (eV/Å, ±0.009) and work on the way back, half of force times distance (eV). Atoms in the order of the SMILES, hydrogens last

C=C[C@@H](N[C@H]1CO1)C(=O)O:

19
positions, displacements, forces, work
C 1.355 0.610 2.011 0.008 0.050 0.026 -4.322 -2.678 -4.558 0.143
C -0.022 0.792 1.771 -0.072 0.071 0.031 6.220 -3.026 -1.496 0.355
C -0.684 0.158 0.615 -0.019 0.015 0.070 1.434 -3.354 -1.293 0.084
N 0.348 -0.625 -0.451 0.111 -0.164 -0.026 1.726 8.007 4.530 0.620
C 0.852 0.512 -1.282 0.026 0.029 0.009 1.792 0.661 4.323 -0.052
C 1.028 0.253 -2.624 -0.030 0.078 0.067 6.044 -4.288 -5.916 0.456
O 0.148 1.159 -2.372 0.142 0.080 -0.052 -5.107 2.623 1.652 0.301
C -1.773 -0.865 1.044 -0.048 -0.033 0.016 2.847 2.184 0.321 0.102
O -2.328 -0.678 2.100 0.049 0.005 0.074 -0.770 -1.176 -1.015 0.059
O -1.869 -1.919 0.190 0.038 -0.049 0.002 -2.146 0.566 2.123 0.053
H 1.942 -0.146 1.371 -0.033 -0.126 0.046 -1.064 1.620 0.920 0.063
H 1.786 0.995 2.812 -0.010 -0.004 -0.051 1.853 1.760 3.409 0.100
H -0.643 1.246 2.406 -0.068 -0.040 -0.010 -2.028 2.086 2.386 -0.015
H -1.152 0.943 0.103 0.100 -0.007 0.025 -0.947 0.929 -1.293 0.067
H -0.245 -1.174 -0.887 -0.003 0.004 0.064 -3.329 -3.249 -3.340 0.108
H 1.531 1.358 -0.709 0.072 0.154 0.081 -1.849 -2.760 -1.288 0.331
H 1.928 0.675 -3.197 0.040 0.049 0.021 -0.897 -0.940 0.792 0.033
H 0.765 -0.809 -3.051 0.044 -0.028 0.023 0.020 1.911 0.767 0.017
H -2.662 -2.288 0.652 -0.043 0.114 0.085 0.523 -0.877 -1.025 0.105

Sum of the work: 2.929 eV. Energy above the relaxed shape: 3.049 eV

O[SiH2]COc1ccccc1:

20
positions, displacements, forces, work
O 1.040 -2.808 -2.549 -0.041 0.000 0.012 -0.722 -3.639 2.049 -0.027
Si 1.522 -1.350 -2.737 0.029 -0.106 0.079 -1.414 5.107 -1.913 0.367
C 0.326 -0.088 -1.798 -0.086 0.029 -0.025 4.002 -0.423 1.027 0.191
O 0.483 -0.660 -0.419 -0.129 -0.112 0.007 0.510 0.805 -2.496 0.087
C -0.048 0.080 0.516 0.014 -0.034 -0.044 -3.317 2.938 1.786 0.112
C -0.984 1.252 0.375 -0.042 0.085 0.043 3.950 -4.673 -6.744 0.427
C -1.614 1.816 1.331 -0.037 0.046 -0.087 -0.912 1.300 9.023 0.346
C -1.356 1.368 2.715 -0.011 0.033 0.003 2.763 -4.210 -5.652 0.093
C -0.464 0.125 2.789 -0.004 -0.153 -0.138 -6.347 7.310 11.157 1.316
C 0.129 -0.356 1.820 -0.050 -0.025 -0.040 5.386 -4.353 -6.043 -0.041
H 0.971 -3.200 -1.645 -0.060 -0.111 0.002 0.079 0.578 -1.404 0.036
H 2.898 -0.968 -2.590 -0.003 0.013 -0.126 0.772 -0.190 0.724 0.048
H 1.254 -0.883 -4.154 -0.008 0.088 0.089 0.115 -0.666 0.343 0.015
H 0.684 1.013 -1.846 -0.012 0.079 0.042 -0.541 -1.784 0.237 0.062
H -0.681 -0.165 -2.016 -0.038 0.045 0.034 -1.974 -0.065 -0.794 -0.023
H -1.247 1.575 -0.644 -0.110 0.053 0.023 0.522 -0.177 0.347 0.029
H -2.158 2.725 1.325 0.102 0.136 0.089 -0.696 0.509 -0.884 0.040
H -1.810 1.818 3.489 0.030 0.008 -0.057 -1.302 1.235 2.774 0.094
H -0.239 -0.190 3.922 0.028 -0.119 -0.009 -0.472 0.433 -2.770 0.020
H 0.893 -1.107 2.070 0.024 0.042 0.059 -0.400 -0.036 -0.766 0.028

Sum of the work: 3.220 eV. Energy above the relaxed shape: 3.162 eV

CC(=O)CCC(=O)O[C@@H](C)C[C@@H]1CO1:

30
positions, displacements, forces, work
C 1.960 0.124 -3.715 0.012 0.064 0.023 2.281 -1.824 -2.362 0.072
C 1.770 -0.083 -2.254 -0.059 0.012 -0.006 1.635 -0.252 1.564 0.054
O 1.457 0.842 -1.543 -0.060 0.015 -0.017 -0.731 0.613 0.244 -0.024
C 2.157 -1.405 -1.565 0.053 0.070 0.121 -2.986 -1.721 -7.360 0.585
C 1.723 -1.651 -0.279 -0.021 -0.088 -0.063 0.079 3.791 5.622 0.345
C 0.272 -1.233 -0.013 0.011 0.128 0.016 1.167 -7.250 -8.283 0.524
O -0.536 -1.742 -0.799 0.039 0.008 0.008 -0.276 1.245 0.262 -0.001
O 0.052 -0.749 1.047 0.058 -0.040 -0.060 -1.157 3.923 10.045 0.413
C -1.285 -0.451 1.568 0.111 -0.043 0.189 -1.674 4.528 -9.622 1.100
C -2.114 -1.398 2.150 -0.130 0.115 -0.076 22.664 -10.033 0.151 2.056
C -1.377 0.995 2.014 0.008 0.052 -0.051 2.967 -3.533 5.338 0.216
C -1.059 2.007 1.096 -0.095 -0.029 -0.030 7.291 -1.436 2.132 0.357
C -1.430 3.398 1.234 0.044 0.002 -0.040 -0.857 2.571 4.334 0.103
O -1.901 2.546 0.336 0.102 0.019 0.067 -7.048 0.629 -7.251 0.596
H 1.941 1.201 -3.977 0.023 0.091 0.031 0.140 -0.822 0.251 0.032
H 3.078 -0.458 -4.207 0.214 -0.055 -0.103 -3.425 1.837 1.725 0.506
H 1.134 -0.407 -4.236 0.023 0.052 -0.028 0.543 0.329 0.121 -0.013
H 1.717 -2.207 -2.296 0.177 -0.003 -0.028 0.376 1.102 0.976 -0.018
H 3.136 -1.607 -1.717 -0.026 0.089 0.125 3.360 -0.126 -0.306 0.068
H 2.045 -2.532 0.233 0.052 0.017 0.055 -0.514 -1.125 -0.275 0.030
H 2.331 -0.917 0.314 0.051 -0.097 -0.054 -0.460 -0.190 0.118 0.006
H -1.778 -0.343 0.387 0.137 -0.001 -0.037 0.531 -0.158 2.710 0.014
H -1.462 -1.649 3.259 -0.023 -0.046 0.094 -2.046 0.685 -2.119 0.092
H -1.894 -2.520 1.760 0.043 -0.058 0.065 -0.884 2.745 0.187 0.093
H -2.900 -1.307 2.369 0.128 -0.012 -0.080 -19.664 3.182 4.841 1.471
H -2.327 1.161 2.382 0.062 -0.005 -0.050 -2.136 0.049 1.138 0.095
H -0.594 0.951 2.993 0.115 0.051 0.071 -1.940 0.856 -2.225 0.169
H -0.117 1.749 0.640 -0.101 -0.147 0.022 0.729 0.477 -0.422 0.077
H -2.199 3.676 2.057 -0.044 0.058 -0.029 1.453 -0.435 -1.256 0.026
H -0.846 4.218 0.892 0.050 -0.012 -0.005 0.584 0.342 -0.276 -0.013

Sum of the work: 9.030 eV. Energy above the relaxed shape: 8.631 eV